Vibrations, computed (isolated molecules, harmonic)

**CC(C)(C)CCOC=O, C7H14O2**

Harmonic vibrations (cm^-1): 31, 62, 112, 165, 231, 247, 271, 282, 317, 336, 350, 372, 413, 452, 501, 751, 772, 812, 940, 950, 951, 959, 961, 999, 1042, 1046, 1102, 1105, 1207, 1240, 1253, 1292, 1317, 1347, 1357, 1403, 1404, 1406, 1428, 1434, 1487, 1488, 1493, 1496, 1506, 1516, 1516, 1525, 1782, 3023, 3026, 3029, 3033, 3075, 3080, 3089, 3099, 3102, 3102, 3104, 3108, 3111, 3152
Zero-point energy: 128.0 kcal/mol
Entropy at 298.15 K (vibrations below 60 cm^-1 counted as 60): 420.5 J/(mol K)
Rotational constants (GHz): 3.011, 0.831, 0.779

**COC(=O)CCOC=O, C5H8O4**

Harmonic vibrations (cm^-1): 29, 37, 91, 152, 176, 206, 230, 293, 344, 369, 505, 593, 669, 800, 860, 867, 1012, 1032, 1043, 1045, 1118, 1187, 1213, 1225, 1237, 1263, 1292, 1402, 1403, 1430, 1461, 1482, 1497, 1508, 1509, 1788, 1804, 3064, 3068, 3080, 3084, 3124, 3143, 3151, 3183
Zero-point energy: 84.4 kcal/mol
Entropy at 298.15 K (vibrations below 60 cm^-1 counted as 60): 409.4 J/(mol K)
Rotational constants (GHz): 4.706, 0.722, 0.693

**COCCCOC=O, C5H10O3**

Harmonic vibrations (cm^-1): 41, 66, 92, 142, 192, 237, 297, 314, 367, 465, 546, 771, 780, 881, 943, 958, 1046, 1061, 1113, 1130, 1175, 1188, 1207, 1233, 1259, 1298, 1333, 1391, 1405, 1420, 1434, 1477, 1482, 1499, 1500, 1513, 1530, 1782, 2987, 2997, 3022, 3051, 3059, 3074, 3095, 3111, 3143, 3164
Zero-point energy: 96.2 kcal/mol
Entropy at 298.15 K (vibrations below 60 cm^-1 counted as 60): 396.3 J/(mol K)
Rotational constants (GHz): 5.463, 0.910, 0.874

**CP(C)CCOC=O, C5H11O2P**

Harmonic vibrations (cm^-1): 37, 54, 109, 133, 191, 207, 241, 251, 287, 302, 346, 431, 685, 726, 739, 766, 784, 830, 878, 903, 948, 968, 1019, 1046, 1081, 1202, 1232, 1257, 1318, 1333, 1345, 1403, 1414, 1463, 1468, 1475, 1477, 1482, 1501, 1781, 3025, 3027, 3037, 3077, 3084, 3094, 3114, 3115, 3126, 3128, 3147
Zero-point energy: 98.8 kcal/mol
Entropy at 298.15 K (vibrations below 60 cm^-1 counted as 60): 420.4 J/(mol K)
Rotational constants (GHz): 3.322, 0.808, 0.760

**CS(=O)(=O)CCOC=O, C4H8O4S**

Harmonic vibrations (cm^-1): 40, 58, 115, 174, 215, 224, 296, 312, 344, 382, 458, 492, 537, 672, 751, 775, 837, 963, 972, 991, 1005, 1046, 1085, 1173, 1186, 1231, 1293, 1347, 1356, 1380, 1401, 1424, 1443, 1462, 1468, 1492, 1788, 3064, 3071, 3084, 3096, 3138, 3165, 3167, 3186
Zero-point energy: 81.7 kcal/mol
Entropy at 298.15 K (vibrations below 60 cm^-1 counted as 60): 409.2 J/(mol K)
Rotational constants (GHz): 2.903, 0.815, 0.809

**O=CCCOC=O, C4H6O3**

Harmonic vibrations (cm^-1): 54, 102, 168, 176, 249, 331, 438, 679, 685, 777, 894, 924, 974, 1046, 1106, 1137, 1210, 1261, 1335, 1336, 1404, 1418, 1431, 1469, 1502, 1778, 1784, 2943, 3042, 3083, 3088, 3105, 3170
Zero-point energy: 63.0 kcal/mol
Entropy at 298.15 K (vibrations below 60 cm^-1 counted as 60): 358.4 J/(mol K)
Rotational constants (GHz): 6.945, 1.351, 1.275